Computed isomers of C15H26N4O (gas phase, 298.15 K, ±0.3 kcal/mol):

{"isomer": "CC(=O)[C@@H]1CCCC[C@H](C[C@@H](N(C)C)n2cncn2)C1", "delta_h_relative_to_the_lowest_isomer_listed_kcal_per_mol": 0.5}
{"isomer": "CC(=O)[C@@H]1CCCC[C@H](C[C@H](N(C)C)n2cncn2)C1", "delta_h_relative_to_the_lowest_isomer_listed_kcal_per_mol": 0.4}
{"isomer": "CC(=O)[C@@H]1CCCC[C@@H](C[C@@H](N(C)C)n2cncn2)C1", "delta_h_relative_to_the_lowest_isomer_listed_kcal_per_mol": 0.2}
{"isomer": "CC(=O)[C@@H]1CCCC[C@@H](C[C@H](N(C)C)n2cncn2)C1", "delta_h_relative_to_the_lowest_isomer_listed_kcal_per_mol": 0.0}